Reaction enthalpies from bond strengths, calculated (gas phase, 298.15 K, bond dissociation enthalpies in kJ/mol, ±2 kJ/mol)

COC(=O)c1nc(C=NO)cs1 + ClCl → COC(=O)c1nc(Cl)cs1 + ON=CCl
Broken: C-C in COC(=O)c1nc(C=NO)cs1 479.3, Cl-Cl in ClCl 242.0
Formed: C-Cl in COC(=O)c1nc(Cl)cs1 404.8, C-Cl in ON=CCl 375.8
ΔH = 721.3 - 780.6 = -59.3 kJ/mol